Geometry (calculated, gas phase, Å, at the energy minimum)

O=C1[C@@H]([SiH3])CC[C@@H]1[N+](=O)[O-], C5H9NO3Si

Rotational constants (GHz): 2.369, 0.769, 0.686

19
C5H9NO3Si
O -1.5426 1.8302 -0.1992
H 0.8116 0.0041 3.3862
C -0.7499 -0.2289 -1.2089
H -1.7481 -0.6088 -1.3929
H -1.1351 1.3955 2.9997
C -0.7386 0.9357 -0.1912
H 1.7277 -1.0252 0.9419
O 0.7525 0.9915 -2.4787
H 2.0142 0.0056 -0.4564
C 1.2413 -0.4087 0.1868
H 0.9294 1.6651 0.9013
C 0.3907 0.7241 0.7836
C 0.2476 -1.2343 -0.6466
H -0.3072 -1.9169 -0.0025
H 0.7273 -1.8255 -1.4234
O -0.8907 0.0254 -3.5189
Si -0.3176 0.2882 2.4815
H -1.1466 -0.9284 2.3521
N -0.2658 0.3114 -2.5145

O=C1[C@H]([N+](=O)[O-])CC[C@@H]1[SiH3], C5H9NO3Si

Rotational constants (GHz): 1.927, 0.823, 0.768

19
C5H9NO3Si
N 1.6576 -1.7864 0.5263
H -0.4057 0.6741 -2.2424
O 2.1404 -2.8679 0.2378
H 0.7892 -1.7746 -1.3569
C -0.1726 0.9418 -1.2109
H -0.0917 1.5607 1.9460
C -1.2038 0.3211 -0.2534
O 1.8156 -1.1943 1.5835
H -2.2873 0.5949 2.2764
H 1.9314 0.3867 -1.5507
C 0.7810 -1.1294 -0.4809
H -0.1310 2.0287 -1.1588
C 1.1615 0.3080 -0.7879
H -2.2029 0.2163 -0.6785
O -1.2124 -1.9420 0.6462
H 1.5241 0.7718 0.1288
Si -1.4151 1.3218 1.3422
H -2.0195 2.6139 0.9649
C -0.6589 -1.0453 0.0684

O=C1[C@@H](c2ccc(Cl)cc2)CC[C@@H]1C(F)(F)F, C12H10ClF3O

Rotational constants (GHz): 1.364, 0.163, 0.152

27
C12H10ClF3O
C 0.8945 0.8513 -1.2118
F 4.3137 -1.7707 -0.8534
H 2.8938 -0.0877 0.6351
C -1.6075 1.6923 0.1608
F 3.3830 -2.5588 0.9205
H -0.2989 -0.9148 -1.2705
H -1.8881 -1.6217 0.7618
Cl -5.0562 1.7517 2.1666
H 0.4791 1.2338 -2.1413
C -3.6054 1.2119 1.3914
C 2.1967 0.0742 -1.4206
H -0.9695 2.4205 -0.3194
H -3.9604 -0.8479 1.8622
C -0.0209 -0.1586 -0.5231
C 2.3700 -0.6913 -0.1088
H 1.0779 1.6996 -0.5487
H -3.0301 3.1836 0.7898
C -2.7715 2.1353 0.7820
C -3.2969 -0.1425 1.3847
C -2.1340 -0.5697 0.7602
H 2.0787 -0.6315 -2.2441
C -1.2717 0.3408 0.1440
H 3.0463 0.7128 -1.6444
C 0.9372 -0.9107 0.4068
O 0.6431 -1.5557 1.3755
C 3.1345 -1.9817 -0.2506
F 2.4628 -2.8646 -1.0048

O=C1[C@H](C(F)(F)F)CC[C@@H]1c1ccc(Cl)cc1, C12H10ClF3O

Rotational constants (GHz): 1.048, 0.190, 0.180

27
C12H10ClF3O
F -1.3441 -0.8557 -3.5882
C 2.9449 0.5099 2.1747
C 0.9958 0.0697 0.8039
C -1.5751 0.0922 0.6891
H 1.5023 -1.0159 2.5824
H -1.8594 0.2289 1.7299
C 2.5408 1.8314 0.1925
O 0.5484 -1.7249 -1.5129
H 2.8478 2.6236 -0.4740
F -3.2815 -0.2538 -2.8758
H -2.1385 -2.2600 -1.6262
C 3.3096 1.5302 1.3102
F -1.5304 0.8648 -2.3031
H -2.9333 -1.5796 0.5009
C 1.3888 1.0985 -0.0539
C -0.2683 -0.6937 0.5429
C -2.6009 -0.7323 -0.0983
C -0.3622 -1.2892 -0.8634
C -1.8354 -1.2614 -1.3163
C -1.9935 -0.3780 -2.5322
H 0.7971 1.3274 -0.9312
H -3.4826 -0.1600 -0.3760
H -0.3083 -1.5594 1.2147
C 1.7873 -0.2154 1.9122
H 3.5577 0.2854 3.0347
Cl 4.7497 2.4387 1.6222
H -1.4567 1.0788 0.2413

O=C1[C@H](C2CC2)CC[C@@H]1c1ccc(F)cc1, C14H15FO

Rotational constants (GHz): 1.058, 0.308, 0.298

31
C14H15FO
C -0.2272 0.3202 1.2279
H 0.4938 -0.6595 -1.4307
C -0.7282 2.4760 0.0330
C -2.1935 0.6143 -0.3452
H 2.9420 -0.2543 -1.3009
C -2.9590 1.3824 -1.2188
H -1.4490 -1.2539 2.1416
C 0.6769 -1.7897 1.9561
H 2.7404 -1.1231 1.5737
C -2.5817 2.6891 -1.4512
H 0.8420 -1.5246 3.0023
C 1.7696 -1.1712 1.0790
H -2.4940 -0.4061 -0.1573
C -1.4777 3.2545 -0.8384
H 0.1417 2.9011 0.5104
H 0.7783 -2.3230 -2.1049
C 1.2611 0.2448 0.8418
H 0.6560 -2.8759 1.8862
H 3.2663 -1.9085 -2.0051
H -0.8972 -1.6025 0.5033
C -0.6160 -1.1414 1.4502
O 1.9268 1.1669 0.4389
C 1.9232 -1.9060 -0.2418
H -1.2177 4.2822 -1.0440
F -3.3132 3.4387 -2.2939
C 1.1396 -1.5260 -1.4732
H 2.0901 -2.9676 -0.1098
H -3.8321 0.9790 -1.7095
C -1.0693 1.1432 0.2864
H -0.2136 0.8202 2.2051
C 2.6216 -1.2793 -1.4114

O=C1[C@H](C2CCC2)CC[C@@H]1c1ccc(F)cc1, C15H17FO

Rotational constants (GHz): 0.701, 0.332, 0.286

34
C15H17FO
H 0.0928 -2.3306 0.3195
H -2.2418 -1.7648 0.8418
C -0.5180 -1.8706 -0.4542
C 3.2316 -0.0887 1.5784
H 3.5807 0.7184 -1.6943
C -0.8000 2.4049 -0.0359
H -1.5815 3.0508 0.3684
C 1.9915 0.4866 1.8148
C -1.8999 0.2692 0.3022
H 1.3743 1.7468 -1.2669
H -3.5126 -2.1138 -1.2687
C -1.8496 -1.2161 -0.0154
H 3.7736 -0.6067 2.3556
O -1.0184 0.0127 2.5514
C 1.8803 1.2361 -0.4607
C 1.2989 1.1584 0.8023
H -0.9283 -3.0168 -2.3655
F 4.9742 -0.5466 0.0708
H -2.9170 0.5252 0.6192
H 0.0365 2.4018 1.9953
C -0.0633 1.7482 1.1292
C -2.4877 -1.7513 -1.3158
C -0.9995 0.5899 1.4921
C -1.3426 -2.7859 -1.3872
H -1.6175 -3.7135 -0.8882
H 1.5424 0.4048 2.7952
H -0.7146 0.7553 -1.4427
H 0.1034 -1.1825 -1.0282
H -2.2733 1.5649 -1.4254
H -2.4026 -1.0221 -2.1222
H -0.1615 3.0265 -0.6607
C 3.1236 0.6625 -0.7175
C -1.4488 1.2370 -0.7957
C 3.7747 0.0100 0.3091